**Enthalpies of isomers (computed, isolated molecules, 298.15 K, ±0.011 eV)**

C14H12:

isomer,enthalpy above the lowest of these (eV)
CC#C/C=C\c1cccc(C#CC)c1,0.014
CC#C/C=C/c1cccc(C#CC)c1,0.000

C12H14N2OS:

isomer,enthalpy above the lowest of these (eV)
CN(/C=C/c1ccc(C#N)cc1)C[S@](C)=O,0.000
CN(/C=C\c1ccc(C#N)cc1)C[S@](C)=O,0.139